## Geometry (calculated, gas phase, Å, at the energy minimum)

### CO/C(CP(C)C)=N\CCCO, C8H18NO2P

Rotational constants (GHz): 1.078, 0.452, 0.357

30
CO/C(CP(C)C)=N\CCCO
H 1.087 1.159 0.904
H -2.461 2.372 -2.206
H -1.351 -0.385 3.342
H 2.612 0.037 -0.782
H -0.203 1.685 -1.727
H -2.214 -1.164 -1.022
H 3.206 -0.021 3.060
C 0.688 0.271 1.394
C -2.031 0.303 -2.601
O -1.497 -0.880 1.328
H -0.336 -1.760 2.818
C 3.362 -0.184 1.994
H 0.531 0.495 2.449
H -1.953 2.047 -3.863
C -2.052 -0.089 -1.131
C 2.349 -0.981 -0.494
H -2.890 0.406 -0.630
H -2.996 0.042 -3.041
H 3.187 -1.644 -0.708
C -0.592 -0.085 0.706
H -2.099 -1.936 2.925
H -1.264 -0.269 -3.128
H 4.267 -0.780 1.876
P 1.940 -1.104 1.287
C -1.291 -1.254 2.687
C -1.767 1.785 -2.822
O -0.427 2.147 -2.547
N -0.807 0.314 -0.479
H 1.496 -1.302 -1.089
H 3.506 0.778 1.501

### CO/C(CP(C)C)=N\C[Si](C)(C)C, C9H22NOPSi

Rotational constants (GHz): 0.945, 0.357, 0.306

35
CO/C(CP(C)C)=N\C[Si](C)(C)C
C -1.657 -1.796 -1.161
H -0.876 1.815 3.326
P -2.325 -1.275 0.464
H 1.455 0.814 -3.584
H -1.259 -2.811 -1.125
H 3.122 -0.085 0.160
O 0.073 0.651 1.996
C 0.217 -0.535 1.335
H -0.789 0.114 3.813
H -1.150 -1.685 2.543
C -3.268 -2.788 0.903
H -1.936 0.627 2.542
C 2.143 0.364 0.343
C -0.950 0.791 2.974
H 2.893 3.436 -0.470
C 2.925 2.777 -1.339
H -2.653 -3.685 0.811
H 2.721 3.383 -2.224
C -0.821 -1.602 1.507
H -4.129 -2.880 0.242
H -0.371 -2.548 1.208
H 2.231 1.020 1.214
C 1.781 0.285 -2.687
Si 1.689 1.383 -1.179
H -0.324 2.624 -1.897
H -0.774 1.302 -0.819
H -0.083 2.776 -0.153
N 1.188 -0.718 0.540
H 3.942 2.392 -1.429
H 2.804 -0.057 -2.853
H -3.637 -2.710 1.925
H 1.154 -0.599 -2.567
H -0.856 -1.120 -1.455
H -2.448 -1.743 -1.909
C -0.033 2.084 -0.994

### CO/C(CP(C)C)=N/Cc1ccc(C)cc1, C13H20NOP

Rotational constants (GHz): 0.784, 0.251, 0.226

36
CO/C(CP(C)C)=N/Cc1ccc(C)cc1
H 1.489 -1.564 -2.538
H -2.780 3.298 1.355
P 1.759 -1.975 2.177
C -1.457 -0.956 0.025
H 0.265 -0.071 2.504
H 3.589 -2.939 0.896
C 1.201 -0.239 1.972
C 0.526 -2.894 1.126
C 3.215 -1.930 1.061
H 0.314 -2.834 -2.899
H -1.559 5.344 0.370
H -0.423 -2.871 1.659
H -2.636 5.140 -1.005
C -2.182 1.329 0.764
H 2.062 -3.214 -2.917
H -0.287 0.581 -1.922
H -2.682 0.854 1.600
C 1.281 -2.629 -2.444
H 2.989 -1.477 0.096
C -2.238 2.709 0.626
H -0.895 5.207 -1.260
C -0.838 1.178 -1.210
H 3.997 -1.352 1.553
H 0.863 -3.930 1.105
C 0.366 -2.422 -0.286
C -1.594 3.350 -0.434
H 1.956 0.406 2.421
N -0.445 -1.588 -0.790
C -1.482 0.545 -0.154
H -0.381 3.038 -2.171
H 1.072 0.046 0.927
C -1.672 4.843 -0.590
C -0.894 2.563 -1.344
H -1.360 -1.169 1.093
H -2.426 -1.354 -0.290
O 1.287 -3.024 -1.076